Calculated reaction enthalpies from bond strengths (gas phase, 298.15 K, bond dissociation enthalpies in kJ/mol, machine-learned potential, ±2 kJ/mol)

C=Cc1c[nH]c(N)n1 + N → C=CN + Nc1ncc[nH]1
Broken: C-C in C=Cc1c[nH]c(N)n1 516.6, N-H in N 448.6
Formed: C-N in C=CN 427.3, C-H in Nc1ncc[nH]1 492.7
ΔH = 965.2 - 920.0 = 45.2 kJ/mol